Calculated reaction enthalpies from bond strengths (gas phase, 298.15 K, bond dissociation enthalpies in kcal/mol, ±0.6 kcal/mol):

CC(=O)NC1CCCC(Cl)C1 + [H][H] → CC=O + NC1CCCC(Cl)C1; broken C-N in CC(=O)NC1CCCC(Cl)C1 96.7, H-H in [H][H] 104.1; formed C-H in CC=O 89.1, N-H in NC1CCCC(Cl)C1 100.7; ΔH 200.8 - 189.8 = 11.0 kcal/mol

CC(=O)NC1CCCC([N+](=O)[O-])C1 + OO → CC(=O)NC1CC([N+](=O)[O-])CCC1O + O; broken C-H in CC(=O)NC1CCCC([N+](=O)[O-])C1 100.0, O-O in OO 50.1; formed C-O in CC(=O)NC1CC([N+](=O)[O-])CCC1O 97.1, H-O in O 118.6; ΔH 150.1 - 215.7 = -65.6 kcal/mol